Tautomers, calculated (isolated molecules, 298.15 K, ±1.9 to 4 kJ/mol)

tautomer A: tautomer B | ΔH (A to B) (kJ/mol) | ΔG (A to B) (kJ/mol)
CC(=O)NCC=Cc1cccc(F)c1: CC(O)=NCC=Cc1cccc(F)c1 | 52 | 54
CC(=O)NCC=Cc1cccc(F)c1: C=C(O)NCC=Cc1cccc(F)c1 | 104 | 107
COC(=O)C(=N)CS(C)=O: COC(=O)C(N)=CS(C)=O | -15 | -14
O=CCC=NCC(F)(F)F: OC=CC=NCC(F)(F)F | -19 | -13
O=CCC=NCC(F)(F)F: O=CC=CNCC(F)(F)F | -34 | -30
O=[N+]([O-])C1C=CC=CC=C1: [O-][N+](O)=c1cccccc1 | 15 | 14
CC(=O)OCCC(CN)CC(C)C: C=C(O)OCCC(CN)CC(C)C | 118 | 117
Cc1ccc2nc(Br)[nH]c2c1: Cc1ccc2[nH]c(Br)nc2c1 | 0 | 0
O=C(Cc1ccncn1)c1ccncc1COC1([N+](=O)[O-])CCC1: O=[N+]([O-])C1(OCc2cnccc2C(O)=Cc2ccncn2)CCC1 | -7 | -4
O=C(Cc1ccncn1)c1ccncc1COC1([N+](=O)[O-])CCC1: O=C(C=C1C=CNC=N1)c1ccncc1COC1([N+](=O)[O-])CCC1 | 41 | 43
O=C(Cc1ccncn1)c1ccncc1COC1([N+](=O)[O-])CCC1: O=C(C=C1C=CN=CN1)c1ccncc1COC1([N+](=O)[O-])CCC1 | 8 | 11
CC(C)c1ccc2nc(-c3ccccc3)[nH]c2c1: CC(C)c1ccc2[nH]c(-c3ccccc3)nc2c1 | 0 | 0